## Conformers (computed, gas phase, atoms numbered as in the SMILES, hydrogens last, from a machine-learned potential, ±0.004 eV)

### C#CCCC#Cc1ccc(C)cc1

{"conformer": "1", "shape": "C2-C3-C4-C5 -180°", "energy_above_the_lowest_ev": 0.000}
{"conformer": "2", "shape": "C2-C3-C4-C5 64°", "energy_above_the_lowest_ev": 0.026}

### C#CCCC(=O)O

{"conformer": "1", "shape": "C2-C3-C4-C5 -180°; C3-C4-C5-O6 0°; C4-C5-O7-H13 -180°", "energy_above_the_lowest_ev": 0.000}
{"conformer": "2", "shape": "C2-C3-C4-C5 70°; C3-C4-C5-O6 25°; C4-C5-O7-H13 -178°", "energy_above_the_lowest_ev": 0.028}
{"conformer": "3", "shape": "C2-C3-C4-C5 -61°; C3-C4-C5-O6 133°; C4-C5-O7-H13 180°", "energy_above_the_lowest_ev": 0.054}
{"conformer": "4", "shape": "C2-C3-C4-C5 -70°; C3-C4-C5-O6 -130°; C4-C5-O7-H13 -3°", "energy_above_the_lowest_ev": 0.175}
{"conformer": "5", "shape": "C2-C3-C4-C5 179°; C3-C4-C5-O6 0°; C4-C5-O7-H13 0°", "energy_above_the_lowest_ev": 0.208}

### C#CCNC(C)=O

{"conformer": "1", "shape": "C2-C3-N4-C5 180°; C3-N4-C5-C6 179°", "energy_above_the_lowest_ev": 0.000}
{"conformer": "2", "shape": "C2-C3-N4-C5 73°; C3-N4-C5-C6 17°", "energy_above_the_lowest_ev": 0.108}
{"conformer": "3", "shape": "C2-C3-N4-C5 174°; C3-N4-C5-C6 -6°", "energy_above_the_lowest_ev": 0.151}

### C#CCS(C)(=O)=O

{"conformer": "1", "shape": "C2-C3-S4-C5 57°", "energy_above_the_lowest_ev": 0.000}
{"conformer": "2", "shape": "C2-C3-S4-C5 180°", "energy_above_the_lowest_ev": 0.094}